Calculated positions (Å) and forces (kcal/mol/Å, ±0.2), distorted molecules. Atoms in the order of the SMILES, hydrogens last

C/C(=C\C=O)C1CCC1

Energy above the relaxed shape: 5.8 kcal/mol

21
positions, forces
C -1.046 0.471 1.760 8.9 26.5 -11.8
C -0.623 0.541 0.320 36.6 -3.5 18.7
C -1.325 1.021 -0.698 -5.3 3.7 -22.6
C -2.683 1.554 -0.598 24.4 -0.5 -6.9
O -3.249 2.001 -1.562 -17.1 7.3 -15.0
C 0.803 0.055 0.130 -22.1 -10.9 -16.4
C 1.089 -1.424 0.439 -11.3 -31.1 56.1
C 2.121 -1.454 -0.682 -24.8 -5.5 -1.2
C 1.369 -0.268 -1.277 -4.5 20.7 -6.1
H -1.977 0.947 1.967 -18.5 1.7 0.2
H -0.329 0.994 2.394 6.2 -2.7 -2.5
H -1.068 -0.538 2.057 -2.6 -28.7 12.1
H -0.883 1.065 -1.706 -7.2 -1.5 12.8
H -3.131 1.595 0.379 -10.7 -2.0 16.6
H 1.486 0.692 0.674 4.7 4.9 5.0
H 1.428 -1.697 1.480 -4.7 8.9 -22.1
H 0.184 -2.071 0.273 19.2 15.1 -6.6
H 3.099 -1.216 -0.331 15.0 6.6 4.8
H 2.141 -2.353 -1.256 4.4 -12.7 -10.7
H 0.570 -0.567 -1.961 3.6 -2.7 3.4
H 1.942 0.517 -1.737 5.9 6.4 -7.7

O=C(CF)O/N=C\c1ccccc1

Energy above the relaxed shape: 40.4 kcal/mol

21
positions, forces
O -0.113 -0.039 -3.918 -12.9 -4.5 31.1
C -0.105 -0.838 -3.025 38.8 -5.7 -11.3
C 0.145 -2.363 -3.314 -64.6 29.7 40.2
F 0.120 -2.545 -4.639 6.6 -3.4 -16.4
O -0.087 -0.445 -1.657 -13.9 12.7 -70.2
N 0.078 -1.538 -0.850 5.8 -26.8 -48.3
C 0.153 -1.178 0.328 -4.5 -21.9 127.6
C -0.023 0.050 1.068 4.5 124.5 43.5
C -0.156 1.425 0.457 -1.4 -59.5 7.4
C -0.217 2.578 1.231 3.5 -6.5 -21.2
C -0.059 2.421 2.662 -38.4 199.7 -71.5
C 0.023 1.313 3.282 13.7 -123.8 24.9
C 0.054 0.146 2.539 0.6 -40.8 -91.7
H -0.757 -2.852 -2.842 27.5 -1.4 -10.4
H 1.057 -2.666 -2.847 11.8 -8.5 2.2
H 0.284 -2.010 1.070 -0.1 8.3 -24.2
H -0.242 1.399 -0.630 0.6 13.9 10.5
H -0.374 3.541 0.589 9.2 -36.6 47.1
H -0.182 3.374 3.263 10.6 -26.1 -17.6
H 0.131 1.214 4.323 -0.7 3.4 25.4
H 0.172 -0.789 2.996 3.0 -26.8 22.9